# Conformers, calculated (isolated molecules, atoms numbered as in the SMILES, hydrogens last, ±0.1 kcal/mol)

## CN(C)[C@H]1COC[C@H](N)C1

conformer: shape | energy above the lowest (kcal/mol)
- 1: C1-N2-C4-C5 59°; C7-C8-N9-H23 68°; N2 on C4 equatorial; N9 on C8 axial | 0.00
- 2: C1-N2-C4-C5 160°; C7-C8-N9-H23 -170°; N2 on C4 equatorial; N9 on C8 axial | 0.54
- 3: C1-N2-C4-C5 -53°; C7-C8-N9-H23 -169°; N2 on C4 equatorial; N9 on C8 axial | 0.88
- 4: C1-N2-C4-C5 -53°; C7-C8-N9-H23 -45°; N2 on C4 equatorial; N9 on C8 axial | 1.08
- 5: C1-N2-C4-C5 160°; C7-C8-N9-H23 53°; N2 on C4 equatorial; N9 on C8 axial | 1.84

## CN(C)[C@H]1COC[C@]2(O)SCC[C@]2(C)C1

- 1: C1-N2-C4-C5 153°; C7-C8-O9-H27 -157° | 0.00
- 2: C1-N2-C4-C5 -65°; C7-C8-O9-H27 35°; hydrogen bond O9-H···O6 2.11 Å | 0.24
- 3: C1-N2-C4-C5 45°; C7-C8-O9-H27 35°; hydrogen bond O9-H···O6 2.11 Å | 0.44
- 4: C1-N2-C4-C5 -60°; C7-C8-O9-H27 -157° | 0.96

## CN(C)[C@H]1COC[C@]2(O)SCC[C@@]2(C)C1

- 1: C1-N2-C4-C5 48°; C7-C8-O9-H27 59°; hydrogen bond O9-H···N2 1.81 Å | 0.00
- 2: C1-N2-C4-C5 163°; C7-C8-O9-H27 -93° | 0.71
- 3: C1-N2-C4-C5 -49°; C7-C8-O9-H27 -96° | 0.82
- 4: C1-N2-C4-C5 167°; C7-C8-O9-H27 34°; hydrogen bond O9-H···O6 2.12 Å | 1.33
- 5: C1-N2-C4-C5 -53°; C7-C8-O9-H27 34°; hydrogen bond O9-H···O6 2.12 Å | 1.65

## CN(C)[C@H]1COC[C@@]2(O)SCC[C@@]2(C)C1

- 1: C1-N2-C4-C5 165°; C7-C8-O9-H27 102° | 0.00
- 2: C1-N2-C4-C5 41°; C7-C8-O9-H27 -21°; hydrogen bond O9-H···O6 1.98 Å | 1.02
- 3: C1-N2-C4-C5 -66°; C7-C8-O9-H27 99° | 1.47
- 4: C1-N2-C4-C5 152°; C7-C8-O9-H27 81° | 1.47
- 5: C1-N2-C4-C5 151°; C7-C8-O9-H27 -49° | 1.84